# Bonds broken and formed, calculated (isolated molecules, 298.15 K, bond dissociation enthalpies in kJ/mol, from a machine-learned potential, ±3 kJ/mol)

Fc1ccc(C2CCCCC2)cc1 + CCl -> CC1CCC(c2ccc(F)cc2)CC1 + Cl: ΔH -40.9 kJ/mol
  broken: C-H in Fc1ccc(C2CCCCC2)cc1 414.6, C-Cl in CCl 349.7
  formed: C-C in CC1CCC(c2ccc(F)cc2)CC1 374.1, H-Cl in Cl 431.1

CSc1cnccc1N + F -> NF + CSc1cccnc1: ΔH 264.2 kJ/mol
  broken: N-C in CSc1cnccc1N 452.7, F-H in F 570.3
  formed: N-F in NF 291.8, C-H in CSc1cccnc1 467.0

CN(C=Cc1ccc(C#N)cc1)CBr + S -> SCBr + CNC=Cc1ccc(C#N)cc1: ΔH 26.9 kJ/mol
  broken: C-N in CN(C=Cc1ccc(C#N)cc1)CBr 289.6, S-H in S 380.5
  formed: C-S in SCBr 302.5, N-H in CNC=Cc1ccc(C#N)cc1 340.7